# Reaction enthalpies from bond strengths (computed, gas phase, 298.15 K, bond dissociation enthalpies in kcal/mol, ±0.6 kcal/mol)

Clc1ccc(-c2ccn[nH]2)cc1 + chlorine (ClCl) -> Clc1ccc(-c2ccn[nH]2)cc1Cl + hydrogen chloride (Cl): ΔH -27.0 kcal/mol
  broken: C-H in Clc1ccc(-c2ccn[nH]2)cc1 114.6, Cl-Cl in chlorine (ClCl) 57.8
  formed: C-Cl in Clc1ccc(-c2ccn[nH]2)cc1Cl 96.4, H-Cl in hydrogen chloride (Cl) 103.0

FC(F)(F)Oc1cc(Br)n[nH]1 + hydrogen chloride (Cl) -> FC(F)(F)Oc1cc(Cl)n[nH]1 + hydrogen bromide (Br): ΔH 0.7 kcal/mol
  broken: C-Br in FC(F)(F)Oc1cc(Br)n[nH]1 84.2, Cl-H in hydrogen chloride (Cl) 103.0
  formed: C-Cl in FC(F)(F)Oc1cc(Cl)n[nH]1 99.3, Br-H in hydrogen bromide (Br) 87.2

FC(F)(F)c1cc(S)n[nH]1 + hydrogen ([H][H]) -> fluoroform (FC(F)F) + Sc1cc[nH]n1: ΔH -7.9 kcal/mol
  broken: C-C in FC(F)(F)c1cc(S)n[nH]1 114.1, H-H in hydrogen ([H][H]) 104.1
  formed: C-H in fluoroform (FC(F)F) 106.6, C-H in Sc1cc[nH]n1 119.5

FC(F)(F)c1ccc(-c2cc[nH]n2)cc1 + chloromethane (CCl) -> Cc1ccc(C(F)(F)F)cc1 + Clc1cc[nH]n1: ΔH 5.0 kcal/mol
  broken: C-C in FC(F)(F)c1ccc(-c2cc[nH]n2)cc1 125.0, C-Cl in chloromethane (CCl) 83.6
  formed: C-C in Cc1ccc(C(F)(F)F)cc1 103.9, C-Cl in Clc1cc[nH]n1 99.7